Reaction energies, computed (gas phase, 298.15 K, ±3 kJ/mol)

reaction	heat of reaction (kJ/mol)	ΔG (kJ/mol)	log10 K
CC(=O)OCC(=O)Nc1cccc(Br)c1 + nitric acid (O[N+](=O)[O-]) → CC(=O)OCC(=O)Nc1cccc(Br)c1[N+](=O)[O-] + water (O)	-100.3	-91.8	16.1
CC(=O)OCC(=O)Nc1cccc(Br)c1 + chlorine (ClCl) → CC(=O)OCC(=O)Nc1cc(Cl)cc(Br)c1 + hydrogen chloride (Cl)	-119.5	-116.7	20.5
CC(=O)OCC(=O)Nc1cccc(Br)c1 + water (O) → acetic acid (CC(=O)O) + O=C(CO)Nc1cccc(Br)c1	8.5	-2.9	0.5
CC(=O)OCC(=O)Nc1cccc(Br)c1 + nitric acid (O[N+](=O)[O-]) → CC(=O)OCC(=O)Nc1cc(Br)cc([N+](=O)[O-])c1 + water (O)	-120.5	-116.3	20.4
COC(=O)CC=NCS(C)(=O)=O + hydrogen ([H][H]) → COC(=O)CCNCS(C)(=O)=O	-99.5	-60.0	10.5
COC(=O)CC=NCS(C)(=O)=O + methane (C) → CCC=NCS(C)(=O)=O + methyl formate (COC=O)	32.2	23.2	-4.1
COC(=O)CC=NCS(C)(=O)=O + methane (C) → C=NCS(C)(=O)=O + CCC(=O)OC	30.8	20.2	-3.5
COC(=O)CC=NCS(C)(=O)=O + chlorine (ClCl) → CS(=O)(=O)CN=CCC(=O)OCCl + hydrogen chloride (Cl)	-114.1	-108.6	19.0
CC(=O)C(=O)CCc1ccccc1 + hydrogen ([H][H]) → CC(=O)C(O)CCc1ccccc1	-84.8	-46.4	8.1
CC(=O)C(=O)CCc1ccccc1 + hydroxylamine (NO) → CC(=O)C(CCc1ccccc1)=NO + water (O)	-63.2	-55.2	9.7
CC(=O)C(=O)CCc1ccccc1 + hydroxylamine (NO) → CC(=NO)C(=O)CCc1ccccc1 + water (O)	-59.3	-53.4	9.4
CC(=O)C(=O)CCc1ccccc1 + water (O) → CC(=O)C(O)(O)CCc1ccccc1	-38.9	12.0	-2.1
NCc1ccc(C(N)=O)o1 + methane (C) → methylamine (CN) + Cc1ccc(C(N)=O)o1	14.2	5.2	-0.9
NCc1ccc(C(N)=O)o1 + chlorine (ClCl) → NCc1cc(Cl)c(C(N)=O)o1 + hydrogen chloride (Cl)	-102.1	-99.9	17.5
NCc1ccc(C(N)=O)o1 + chlorine (ClCl) → NCc1oc(C(N)=O)cc1Cl + hydrogen chloride (Cl)	-109.7	-108.1	18.9
NCc1ccc(C(N)=O)o1 + nitric acid (O[N+](=O)[O-]) → NCc1oc(C(N)=O)cc1[N+](=O)[O-] + water (O)	-113.6	-106.3	18.6
CN(C)C1CC(=O)N(Br)C1 + chlorine (ClCl) → CN(C)C1(Cl)CC(=O)N(Br)C1 + hydrogen chloride (Cl)	-144.2	-141.6	24.8
CN(C)C1CC(=O)N(Br)C1 + chlorine (ClCl) → CN(CCl)C1CC(=O)N(Br)C1 + hydrogen chloride (Cl)	-140.2	-137.7	24.1
O=NC(Cc1ccccc1)C(=O)O + chlorine (ClCl) → O=NC(Cl)(Cc1ccccc1)C(=O)O + hydrogen chloride (Cl)	-107.5	-102.0	17.9
O=NC(Cc1ccccc1)C(=O)O + chlorine (ClCl) → O=NC(Cc1ccccc1Cl)C(=O)O + hydrogen chloride (Cl)	-127.2	-123.4	21.6
O=NC(Cc1ccccc1)C(=O)O + nitric acid (O[N+](=O)[O-]) → O=NC(Cc1ccc([N+](=O)[O-])cc1)C(=O)O + water (O)	-127.4	-120.8	21.2
O=NC(Cc1ccccc1)C(=O)O + methane (C) → ethylbenzene (CCc1ccccc1) + O=NCC(=O)O	27.3	14.0	-2.5